Relaxed molecules, calculated positions (Å). Atoms in the order of the SMILES, hydrogens last

N#CCC(=O)OC(=O)CCC(=O)O

Bonds of each atom but hydrogen, with their lengths:
N1: C2 1.15
C2: N1 1.15, C3 1.46
C3: C2 1.46, C4 1.52, H14 1.09, H15 1.09
C4: C3 1.52, O5 1.19, O6 1.38
O5: C4 1.19
O6: C4 1.38, C7 1.37
C7: O6 1.37, O8 1.20, C9 1.49
O8: C7 1.20
C9: C7 1.49, C10 1.51, H16 1.09, H17 1.09
C10: C9 1.51, C11 1.51, H18 1.09, H19 1.09
C11: C10 1.51, O12 1.20, O13 1.35
O12: C11 1.20
O13: C11 1.35, H20 0.96

Double bonds: C4=O5, C7=O8, C11=O12
Triple bond: N1#C2

N1: at (1.03, -2.51, 1.96)
C2: at (0.12, -2.69, 1.28)
C3: at (-1.05, -2.88, 0.43)
C4: at (-2.02, -1.71, 0.49)
O5: at (-3.20, -1.85, 0.41)
O6: at (-1.48, -0.47, 0.74)
C7: at (-0.34, -0.08, 0.08)
O8: at (0.04, -0.64, -0.91)
C9: at (0.30, 1.08, 0.76)
C10: at (1.36, 1.71, -0.11)
C11: at (0.76, 2.36, -1.33)
O12: at (-0.42, 2.50, -1.53)
O13: at (1.71, 2.79, -2.19)
H14: at (-0.72, -2.99, -0.60)
H15: at (-1.60, -3.77, 0.73)
H16: at (-0.48, 1.79, 1.03)
H17: at (0.73, 0.70, 1.69)
H18: at (2.10, 0.98, -0.44)
H19: at (1.91, 2.48, 0.44)
H20: at (1.24, 3.19, -2.93)

C=C(C)C/N=C\CC(=O)O

Bonds of each atom but hydrogen, with their lengths:
C1: C2 1.33, H11 1.09, H12 1.08
C2: C1 1.33, C3 1.50, C4 1.51
C3: C2 1.50, H13 1.09, H14 1.09, H15 1.10
C4: C2 1.51, N5 1.45, H16 1.10, H17 1.09
N5: C4 1.45, C6 1.27
C6: N5 1.27, C7 1.51, H18 1.10
C7: C6 1.51, C8 1.50, H19 1.09, H20 1.10
C8: C7 1.50, O9 1.20, O10 1.35
O9: C8 1.20
O10: C8 1.35, H21 0.97

Double bonds: C1=C2, N5=C6, C8=O9

N5=C6 Z: C4 and C7 on the same side

C1: at (-1.40, -0.35, -1.61)
C2: at (-0.32, 0.42, -1.71)
C3: at (0.60, 0.38, -2.89)
C4: at (0.09, 1.41, -0.65)
N5: at (-0.84, 1.51, 0.46)
C6: at (-0.67, 0.73, 1.45)
C7: at (0.41, -0.31, 1.60)
C8: at (0.19, -1.21, 2.78)
O9: at (-0.66, -1.10, 3.62)
O10: at (1.12, -2.19, 2.81)
H11: at (-2.06, -0.29, -0.75)
H12: at (-1.65, -1.04, -2.40)
H13: at (0.26, -0.35, -3.62)
H14: at (1.61, 0.12, -2.59)
H15: at (0.65, 1.36, -3.38)
H16: at (1.11, 1.16, -0.32)
H17: at (0.15, 2.40, -1.11)
H18: at (-1.38, 0.81, 2.28)
H19: at (1.39, 0.16, 1.72)
H20: at (0.48, -0.93, 0.70)
H21: at (0.93, -2.72, 3.60)

O=C(O)CC/C(O)=C/C1CC1

Bonds of each atom but hydrogen, with their lengths:
O1: C2 1.21
C2: O1 1.21, O3 1.35, C4 1.50
O3: C2 1.35, H12 0.97
C4: C2 1.50, C5 1.53, H13 1.09, H14 1.09
C5: C4 1.53, C6 1.49, H15 1.09, H16 1.08
C6: C5 1.49, O7 1.36, C8 1.34
O7: C6 1.36, H17 0.97
C8: C6 1.34, C9 1.49, H18 1.08
C9: C8 1.49, C10 1.51, C11 1.52, H19 1.08
C10: C9 1.51, C11 1.50, H20 1.07, H21 1.08
C11: C9 1.52, C10 1.50, H22 1.08, H23 1.08

Double bonds: O1=C2, C6=C8

C6=C8 Z: O7 and C9 on the same side

O1: at (1.25, -1.30, -3.87)
C2: at (1.97, -0.64, -3.16)
O3: at (3.23, -0.31, -3.51)
C4: at (1.61, -0.07, -1.82)
C5: at (0.21, -0.49, -1.37)
C6: at (-0.15, 0.14, -0.07)
O7: at (-0.17, 1.50, -0.15)
C8: at (-0.42, -0.53, 1.06)
C9: at (-0.77, 0.14, 2.34)
C10: at (-2.04, -0.25, 3.05)
C11: at (-1.95, 1.09, 2.38)
H12: at (3.38, -0.71, -4.38)
H13: at (1.68, 1.02, -1.88)
H14: at (2.37, -0.39, -1.10)
H15: at (-0.51, -0.18, -2.13)
H16: at (0.15, -1.57, -1.29)
H17: at (-0.45, 1.84, 0.71)
H18: at (-0.36, -1.61, 1.03)
H19: at (0.05, 0.40, 2.99)
H20: at (-2.03, -0.28, 4.12)
H21: at (-2.65, -1.00, 2.57)
H22: at (-2.52, 1.22, 1.47)
H23: at (-1.88, 1.97, 3.01)

O=C[C@@H]1CO[C@@H](ON=O)C1

Bonds of each atom but hydrogen, with their lengths:
O1: C2 1.21
C2: O1 1.21, C3 1.51, H11 1.10
C3: C2 1.51, C4 1.53, C10 1.54, H12 1.09
C4: C3 1.53, O5 1.42, H13 1.09, H14 1.08
O5: C4 1.42, C6 1.39
C6: O5 1.39, O7 1.43, C10 1.53, H15 1.08
O7: C6 1.43, N8 1.43
N8: O7 1.43, O9 1.16
O9: N8 1.16
C10: C3 1.54, C6 1.53, H16 1.08, H17 1.09

Double bonds: O1=C2, N8=O9

C6 [C@@H]: H15, O7, C10 clockwise seen from O5

O1: at (-2.01, 0.42, 2.19)
C2: at (-0.82, 0.62, 2.17)
C3: at (0.16, -0.09, 1.26)
C4: at (0.92, 0.94, 0.42)
O5: at (0.08, 1.12, -0.71)
C6: at (-0.39, -0.14, -1.08)
O7: at (0.56, -0.81, -1.91)
N8: at (0.37, -0.40, -3.27)
O9: at (1.19, -0.85, -3.96)
C10: at (-0.53, -0.96, 0.20)
H11: at (-0.37, 1.36, 2.85)
H12: at (0.84, -0.65, 1.90)
H13: at (1.89, 0.55, 0.12)
H14: at (1.04, 1.90, 0.91)
H15: at (-1.30, 0.01, -1.65)
H16: at (-0.06, -1.92, 0.08)
H17: at (-1.58, -1.10, 0.46)